**Computed effects of one substituent (gas phase, 298.15 K, from a machine-learned potential, ±0.4 kcal/mol)**

Bond dissociation enthalpy

substituent	molecule	product	bond dissociation enthalpy (kcal/mol)
acetamido	COCCCCCNC(C)=O	COC[CH]CCCNC(C)=O + [H]	97.1
hydroxymethyl	COCCCCCCO	COC[CH]CCCCO + [H]	97.5
benzyl	COCCCCCCc1ccccc1	COC[CH]CCCCc1ccccc1 + [H]	98.6
bromo	COCCCCCBr	COC[CH]CCCBr + [H]	99.3
formyl	COCCCCCC=O	COC[CH]CCCC=O + [H]	99.4
ethyl	CCCCCCCOC	CCCCC[CH]COC + [H]	99.5
methyl	CCCCCCOC	CCCC[CH]COC + [H]	99.5
nitro	COCCCCC[N+](=O)[O-]	COC[CH]CCC[N+](=O)[O-] + [H]	99.5
acetoxy	COCCCCCOC(C)=O	COC[CH]CCCOC(C)=O + [H]	99.5
aminomethyl	COCCCCCCN	COC[CH]CCCCN + [H]	99.7
acetyl	COCCCCCC(C)=O	COC[CH]CCCC(C)=O + [H]	99.7
carboxy	COCCCCCC(=O)O	COC[CH]CCCC(=O)O + [H]	99.8
methoxycarbonyl	COCCCCCC(=O)OC	COC[CH]CCCC(=O)OC + [H]	99.9
fluoro	COCCCCCF	COC[CH]CCCF + [H]	99.9
amino	COCCCCCN	COC[CH]CCCN + [H]	99.9
H	CCCCCOC	CCC[CH]COC + [H]	99.9
phenyl	COCCCCCc1ccccc1	COC[CH]CCCc1ccccc1 + [H]	99.9
chloro	COCCCCCCl	COC[CH]CCCCl + [H]	100.0
dimethylamino	COCCCCCN(C)C	COC[CH]CCCN(C)C + [H]	100.0
methoxy	COCCCCCOC	COC[CH]CCCOC + [H]	100.2

Deprotonation enthalpy

substituent	molecule	product	deprotonation enthalpy (kcal/mol)
nitro	O=NOC[N+](=O)[O-]	O=NO[CH-][N+](=O)[O-]	348.2
formyl	O=CCON=O	O=C[CH-]ON=O	351.8
acetyl	CC(=O)CON=O	CC(=O)[CH-]ON=O	355.4
carboxy	O=NOCC(=O)O	O=NO[CH-]C(=O)O	357.3
methylsulfonyl	CS(=O)(=O)CON=O	CS(=O)(=O)[CH-]ON=O	357.6
cyano	N#CCON=O	N#C[CH-]ON=O	358.7
methoxycarbonyl	COC(=O)CON=O	COC(=O)[CH-]ON=O	360.5
methylsulfinyl	CS(=O)CON=O	CS(=O)[CH-]ON=O	363.9
carbamoyl	NC(=O)CON=O	NC(=O)[CH-]ON=O	364.3